Enthalpies of isomers of C8H16N2O2, calculated (gas phase, 298.15 K, machine-learned potential, ±2 kJ/mol)

isomer	enthalpy above the lowest of these (kJ/mol)
CC(=O)ON1CCC(CN)CC1	143.4
CC(=O)NN1CCC(CO)CC1	99.7
CN(C)[C@H]1CCC[C@@H](C(=O)O)N1	23.6
CN(C)C1CCN(C(=O)O)CC1	0.0